Enthalpies of isomers (calculated, isolated molecules, 298.15 K, ±0.2 kcal/mol):

C6H13BO3:

isomer: ΔH relative to the lowest isomer listed (kcal/mol)
CC(C)(C)[C@H]1O[C@@H]1B(O)O: 0.0
CC(C)(C)[C@H]1O[C@H]1B(O)O: 2.7

C10H16F3N:

FC(F)(F)[C@H]1NC[C@H]2CCCCC[C@@H]21: 0.0
FC(F)(F)[C@H]1NC[C@@H]2CCCCC[C@@H]21: 1.1
FC(F)(F)[C@H]1NC[C@@H]2CCCCC[C@H]21: 3.4
FC(F)(F)[C@H]1NC[C@H]2CCCCC[C@H]21: 3.8